Calculated conformers (gas phase, atoms numbered as in the SMILES, hydrogens last, machine-learned potential, ±0.4 kJ/mol)

**CC(=O)NCC(=O)SC[S@](C)=O**

{"conformer": "1", "shape": "C1-C2-N4-C5 172°; C2-N4-C5-C6 -60°; N4-C5-C6-O7 -30°; C5-C6-S8-C9 -178°; C6-S8-C9-S10 103°", "relative_energy_kj_per_mol": 0.0}
{"conformer": "2", "shape": "C1-C2-N4-C5 -179°; C2-N4-C5-C6 158°; N4-C5-C6-O7 12°; C5-C6-S8-C9 -162°; C6-S8-C9-S10 83°", "relative_energy_kj_per_mol": 5.7}
{"conformer": "3", "shape": "C1-C2-N4-C5 172°; C2-N4-C5-C6 -73°; N4-C5-C6-O7 -16°; C5-C6-S8-C9 179°; C6-S8-C9-S10 -103°", "relative_energy_kj_per_mol": 5.7}
{"conformer": "4", "shape": "C1-C2-N4-C5 -179°; C2-N4-C5-C6 179°; N4-C5-C6-O7 -1°; C5-C6-S8-C9 178°; C6-S8-C9-S10 -83°", "relative_energy_kj_per_mol": 6.2}
{"conformer": "5", "shape": "C1-C2-N4-C5 178°; C2-N4-C5-C6 -172°; N4-C5-C6-O7 -5°; C5-C6-S8-C9 176°; C6-S8-C9-S10 -83°", "relative_energy_kj_per_mol": 6.3}

**C#C[C@]12CCCC[C@H]1CCCC[C@@H]2OC**

{"conformer": "1", "shape": "C12-C13-O14-C15 81°; C2 on C3 equatorial; C13 on C3 axial; C9 on C8 equatorial", "relative_energy_kj_per_mol": 0.0}
{"conformer": "2", "shape": "C12-C13-O14-C15 86°; C2 on C3 axial; C13 on C3 equatorial; C9 on C8 axial", "relative_energy_kj_per_mol": 0.8}
{"conformer": "3", "shape": "C12-C13-O14-C15 -52°; C2 on C3 equatorial; C13 on C3 axial; C9 on C8 equatorial", "relative_energy_kj_per_mol": 4.4}
{"conformer": "4", "shape": "C12-C13-O14-C15 86°", "relative_energy_kj_per_mol": 8.5}
{"conformer": "5", "shape": "C12-C13-O14-C15 81°", "relative_energy_kj_per_mol": 11.0}

**C#C[C@]12CCCC[C@@H]1CCCC[C@H]2OC**

{"conformer": "1", "shape": "C12-C13-O14-C15 -73°; C2 on C3 axial; C13 on C3 equatorial; C9 on C8 equatorial", "relative_energy_kj_per_mol": 0.0}
{"conformer": "2", "shape": "C12-C13-O14-C15 -83°; C2 on C3 axial; C13 on C3 equatorial; C9 on C8 equatorial", "relative_energy_kj_per_mol": 5.5}
{"conformer": "3", "shape": "C12-C13-O14-C15 -157°; C2 on C3 axial; C13 on C3 equatorial; C9 on C8 equatorial", "relative_energy_kj_per_mol": 7.0}
{"conformer": "4", "shape": "C12-C13-O14-C15 -157°; C2 on C3 axial; C13 on C3 equatorial; C9 on C8 equatorial", "relative_energy_kj_per_mol": 14.6}
{"conformer": "5", "shape": "C12-C13-O14-C15 -87°; C2 on C3 axial; C13 on C3 equatorial; C9 on C8 equatorial", "relative_energy_kj_per_mol": 15.1}

**C[C@H]([C@H]1NCCS1)N1CCC[C@@H]1C(F)F**

{"conformer": "1", "shape": "C1-C2-C3-N4 176°; C1-C2-N8-C9 -95°; C11-C12-C13-F14 61°; hydrogen bond N4-H···N8 2.27 Å", "relative_energy_kj_per_mol": 0.0}
{"conformer": "2", "shape": "C1-C2-C3-N4 -178°; C1-C2-N8-C9 30°; C11-C12-C13-F14 -50°; hydrogen bond N4-H···N8 2.23 Å", "relative_energy_kj_per_mol": 5.0}
{"conformer": "3", "shape": "C1-C2-C3-N4 -51°; C1-C2-N8-C9 -76°; C11-C12-C13-F14 71°", "relative_energy_kj_per_mol": 5.5}
{"conformer": "4", "shape": "C1-C2-C3-N4 57°; C1-C2-N8-C9 -69°; C11-C12-C13-F14 63°", "relative_energy_kj_per_mol": 7.8}
{"conformer": "5", "shape": "C1-C2-C3-N4 59°; C1-C2-N8-C9 40°; C11-C12-C13-F14 -52°", "relative_energy_kj_per_mol": 11.1}